Molecules relaxed and distorted: computed positions (Å); atoms in the order of the SMILES, hydrogens last

# C=CC/N=C\c1ccc(C(F)(F)F)cc1

Relaxed:
25
positions
C 1.169 0.848 3.517
C 0.907 -0.429 3.245
C 1.421 -1.183 2.055
N 2.407 -0.432 1.299
C 2.107 0.089 0.178
C 0.811 0.104 -0.548
C 0.829 -0.111 -1.928
C -0.348 -0.102 -2.662
C -1.554 0.151 -2.017
C -2.818 0.217 -2.822
F -2.819 -0.675 -3.819
F -3.902 -0.014 -2.077
F -2.980 1.424 -3.384
C -1.584 0.397 -0.650
C -0.405 0.372 0.083
H 0.761 1.322 4.398
H 1.809 1.438 2.876
H 0.275 -1.002 3.913
H 1.925 -2.082 2.417
H 0.574 -1.517 1.446
H 2.923 0.581 -0.350
H 1.771 -0.298 -2.425
H -0.331 -0.287 -3.726
H -2.524 0.607 -0.161
H -0.426 0.582 1.143

650.7 kJ/mol higher:
25
positions
C 1.150 0.920 3.533
C 0.855 -0.410 3.213
C 1.396 -1.205 2.101
N 2.483 -0.535 1.313
C 2.005 0.041 0.174
C 0.744 0.070 -0.478
C 1.011 -0.244 -1.877
C -0.461 -0.154 -2.615
C -1.559 0.121 -2.061
C -2.729 0.190 -2.846
F -2.908 -0.771 -3.761
F -3.859 -0.013 -2.130
F -3.032 1.445 -3.337
C -1.549 0.449 -0.595
C -0.298 0.336 0.113
H 0.782 1.329 4.369
H 1.740 1.392 2.857
H 0.285 -1.153 3.921
H 1.940 -2.052 2.439
H 0.549 -1.519 1.440
H 3.042 0.579 -0.407
H 1.735 -0.231 -2.362
H -0.301 -0.280 -3.628
H -2.592 0.641 -0.078
H -0.401 0.495 1.084

# C=C[C@H](OC/C=C/S)C(=O)O

183.4 kJ/mol higher:
21
positions
C -0.174 -2.759 -0.466
C 0.916 -2.004 -0.248
C 0.768 -0.476 -0.604
O -0.552 -0.073 -0.997
C -1.344 0.297 0.087
C -1.049 1.450 0.747
C -0.670 1.589 2.137
S -0.202 2.962 2.951
C 1.745 -0.131 -1.579
O 2.970 -0.341 -1.612
O 1.224 0.488 -2.645
H -1.077 -2.460 -0.800
H 0.033 -3.758 -0.112
H 1.910 -2.282 0.140
H 1.049 0.163 0.242
H -1.463 -0.615 0.896
H -2.351 0.376 -0.293
H -1.007 2.427 0.217
H -0.599 0.710 2.649
H -0.390 3.851 1.974
H 0.241 0.576 -2.512

Relaxed:
21
positions
C -0.119 -2.802 -0.399
C 0.873 -1.931 -0.240
C 0.762 -0.467 -0.561
O -0.537 -0.083 -0.969
C -1.409 0.252 0.117
C -1.018 1.532 0.778
C -0.637 1.586 2.056
S -0.153 2.993 2.970
C 1.751 -0.105 -1.671
O 2.921 -0.340 -1.580
O 1.210 0.499 -2.733
H -1.082 -2.492 -0.780
H 0.020 -3.845 -0.161
H 1.845 -2.245 0.118
H 1.072 0.123 0.309
H -1.423 -0.565 0.842
H -2.394 0.327 -0.338
H -1.042 2.430 0.169
H -0.610 0.682 2.654
H -0.289 3.878 1.974
H 0.260 0.574 -2.555

# CSCO/C=C/CCl

Relaxed:
17
positions
C -1.632 -2.126 1.555
S -1.606 -0.345 1.283
C 0.150 -0.070 1.545
O 0.992 -0.632 0.556
C 1.081 0.018 -0.629
C 0.434 1.116 -1.025
C 0.689 1.682 -2.370
Cl 1.481 3.300 -2.267
H -1.002 -2.629 0.828
H -1.307 -2.364 2.565
H -2.661 -2.453 1.424
H 0.451 -0.544 2.475
H 0.304 1.007 1.616
H 1.790 -0.482 -1.277
H -0.291 1.619 -0.402
H 1.355 1.053 -2.952
H -0.227 1.850 -2.927

20.0 kJ/mol higher:
17
positions
C -1.663 -2.087 1.558
S -1.632 -0.337 1.253
C 0.153 -0.083 1.563
O 1.008 -0.625 0.576
C 1.083 0.008 -0.600
C 0.411 1.104 -1.035
C 0.692 1.686 -2.338
Cl 1.484 3.283 -2.265
H -0.974 -2.622 0.858
H -1.296 -2.380 2.534
H -2.674 -2.443 1.443
H 0.499 -0.551 2.477
H 0.290 1.018 1.591
H 1.785 -0.510 -1.257
H -0.299 1.671 -0.376
H 1.360 1.056 -2.955
H -0.247 1.836 -2.926

# C=CCCNC(=O)[C@H](N)[SiH3]

99.5 kJ/mol higher:
24
positions
C 1.238 -0.038 -2.991
C 2.100 -0.493 -2.083
C 1.972 -1.452 -1.024
C 1.745 -0.977 0.354
N 0.707 0.014 0.534
C -0.582 -0.343 0.680
O -0.962 -1.503 0.795
C -1.582 0.796 0.723
N -0.928 2.110 0.844
Si -2.867 0.399 2.061
H 1.512 0.737 -3.693
H 0.236 -0.439 -3.057
H 3.098 -0.067 -2.045
H 2.528 -2.337 -1.098
H 0.809 -1.992 -1.282
H 2.698 -0.515 0.605
H 1.557 -1.784 1.060
H 0.868 0.987 0.323
H -2.090 0.764 -0.245
H -0.745 2.333 1.815
H -1.535 2.836 0.491
H -3.727 -0.750 1.743
H -3.706 1.612 2.199
H -2.150 0.189 3.335

Relaxed:
24
positions
C 1.238 -0.038 -2.991
C 2.100 -0.493 -2.083
C 1.778 -1.542 -1.068
C 1.745 -0.977 0.354
N 0.707 0.014 0.534
C -0.582 -0.343 0.680
O -0.962 -1.503 0.795
C -1.582 0.796 0.723
N -0.928 2.110 0.844
Si -2.867 0.399 2.061
H 1.512 0.737 -3.693
H 0.236 -0.439 -3.057
H 3.098 -0.067 -2.045
H 2.528 -2.337 -1.098
H 0.809 -1.992 -1.282
H 2.698 -0.515 0.605
H 1.557 -1.784 1.060
H 0.868 0.987 0.323
H -2.090 0.764 -0.245
H -0.745 2.333 1.815
H -1.535 2.836 0.491
H -3.727 -0.750 1.743
H -3.706 1.612 2.199
H -2.150 0.189 3.335